## Computed tautomeric equilibria (isolated molecules, 298.15 K, ±0.4 kcal/mol)

tautomer A: tautomer B | ΔH (A to B) (kcal/mol) | ΔG (A to B) (kcal/mol) | B at equilibrium (%)
- NC(=O)C1COC(Cl)C1: NC(O)=C1COC(Cl)C1 | 23.5 | 23.6 | <1
- NC(=O)C1COC(Cl)C1: N=C(O)C1COC(Cl)C1 | 12.1 | 12.7 | <1
- NC(=O)C1COC(F)C1: N=C(O)C1COC(F)C1 | 12.1 | 12.6 | <1
- NC(=O)C1COC(F)C1: NC(O)=C1COC(F)C1 | 23.7 | 23.7 | <1
- NC(=O)C1COC(OO)C1: NC(O)=C1COC(OO)C1 | 23.7 | 23.5 | <1
- NC(=O)C1COC(OO)C1: N=C(O)C1COC(OO)C1 | 12.6 | 12.4 | <1
- NC(=O)C1COC([N+](=O)[O-])C1: N=C(O)C1COC([N+](=O)[O-])C1 | 12.4 | 13.0 | <1
- NC(=O)C1COC([N+](=O)[O-])C1: N=C(O)C1C=C([NH+]([O-])O)OC1 | 49.4 | 49.4 | <1
- NC(=O)C1COC([N+](=O)[O-])C1: NC(O)=C1COC([N+](=O)[O-])C1 | 23.4 | 23.6 | <1
- NC(=O)C1COC([N+](=O)[O-])C1: N=C(O)C1COC(=[N+]([O-])O)C1 | 28.1 | 28.5 | <1
- NC1CC(C(=O)O)CO1: NC1CC(=C(O)O)CO1 | 24.9 | 24.1 | <1
- NC1CC(C=O)CO1: NC1CC(=CO)CO1 | 8.6 | 8.2 | <1